## Isomers (calculated, gas phase, 298.15 K)

### C6H11NO4S (±0.9 kJ/mol)

| isomer | relative enthalpy (kJ/mol) |
| --- | --- |
| CS(=O)(=O)[C@@H]1NC(=O)[C@H]1CCO | 0 |
| CS(=O)(=O)[C@@H]1NC(=O)[C@@H]1CCO | 15 |

### C17H29N5O2 (±1.4 kJ/mol)

| isomer | relative enthalpy (kJ/mol) |
| --- | --- |
| NC(=O)[C@@]1(N)[C@@H](NC(=O)N[C@@]23CCCC[C@H]2CCN3)CC[C@H]2C[C@H]21 | 0 |
| NC(=O)[C@@]1(N)[C@@H](NC(=O)N[C@@]23CCCC[C@@H]2CCN3)CC[C@@H]2C[C@@H]21 | 4 |
| NC(=O)[C@@]1(N)[C@@H](NC(=O)N[C@@]23CCCC[C@H]2CCN3)CC[C@H]2C[C@@H]21 | 121 |
| NC(=O)[C@@]1(N)[C@@H](NC(=O)N[C@@]23CCCC[C@H]2CCN3)CC[C@@H]2C[C@H]21 | 128 |

### C12H12O (±1 kJ/mol)

| isomer | relative enthalpy (kJ/mol) |
| --- | --- |
| C#CC/C=C/c1cccc(CO)c1 | 0 |
| C#CC/C=C\c1cccc(CO)c1 | 8 |

### C6H7F3O (±0.8 kJ/mol)

| isomer | relative enthalpy (kJ/mol) |
| --- | --- |
| CC(=O)[C@@H]1C[C@H]1C(F)(F)F | 0 |
| CC(=O)[C@@H]1C[C@@H]1C(F)(F)F | 20 |

### C6H6O3 (±0.8 kJ/mol)

| isomer | relative enthalpy (kJ/mol) |
| --- | --- |
| C#C/C=C/[C@@H](O)C(=O)O | 0 |
| C#C/C=C\[C@@H](O)C(=O)O | 4 |

### C6H14O3 (±1.7 kJ/mol)

| isomer | relative enthalpy (kJ/mol) |
| --- | --- |
| OCCCOCCCO | 0 |
| COCCOCCCO | 44 |